Calculated vibrations (isolated molecules, harmonic):

C=C(C)[C@@H]1O[C@@H]1CC, C7H12O

Frequencies (harmonic, cm-1): 54, 80, 137, 177, 192, 234, 276, 368, 405, 465, 536, 600, 735, 765, 800, 859, 910, 931, 958, 977, 1023, 1047, 1062, 1088, 1112, 1159, 1195, 1272, 1289, 1300, 1349, 1410, 1416, 1426, 1441, 1485, 1488, 1492, 1502, 1508, 1518, 1708, 3029, 3039, 3041, 3088, 3094, 3099, 3111, 3121, 3127, 3132, 3151, 3247
Zero-point energy: 461 kJ/mol
Entropy at 298.15 K (vibrations below 60 cm^-1 counted as 60): 391.6 J/(mol K)
Rotational constants (GHz): 3.545, 1.246, 1.216

C=C(C)[C@@H]1O[C@H]1CC#N, C7H9NO

Frequencies (harmonic, cm-1): 42, 69, 102, 171, 194, 216, 318, 355, 366, 418, 506, 540, 555, 732, 839, 854, 919, 935, 950, 974, 1012, 1024, 1062, 1081, 1125, 1155, 1230, 1274, 1282, 1326, 1385, 1417, 1443, 1476, 1489, 1497, 1507, 1710, 2301, 3032, 3069, 3091, 3110, 3118, 3136, 3145, 3155, 3250
Zero-point energy: 383 kJ/mol
Entropy at 298.15 K (vibrations below 60 cm^-1 counted as 60): 403.1 J/(mol K)
Rotational constants (GHz): 2.813, 0.981, 0.782